Calculated geometry (gas phase, Å, at the energy minimum):

C=C(C)CC(=O)OC[S@@](C)=O, C7H12O3S:

23
C7H12O3S
C -1.7597 -1.2046 -1.4245
C -0.4290 -1.2965 -1.3979
C 0.2989 -2.4870 -0.8524
C 0.4326 -0.1605 -1.9057
C 0.9905 0.5849 -0.7225
O 1.9400 0.2463 -0.0694
O 0.2301 1.6750 -0.4441
C 0.5564 2.3900 0.7366
S -0.7059 2.1218 2.0235
C -0.3879 0.3722 2.2635
O -0.1653 2.8363 3.2039
H -2.3797 -2.0076 -1.0511
H -2.2562 -0.3315 -1.8242
H 0.8841 -2.9662 -1.6391
H -0.3953 -3.2172 -0.4430
H 1.0021 -2.1886 -0.0739
H 1.2746 -0.5507 -2.4758
H -0.1518 0.5169 -2.5219
H 1.5222 2.0959 1.1418
H 0.5277 3.4524 0.5120
H 0.6639 0.2266 2.4993
H -1.0144 0.0666 3.0980
H -0.6779 -0.1747 1.3668

Rotational constants (GHz): 1.704, 0.544, 0.503

C=C(C)CC(=O)OC[Si](C)(C)C, C9H18O2Si:

30
C9H18O2Si
C 0.0781 4.4822 0.9694
C 0.3796 3.1846 1.0119
C 1.7904 2.6797 0.9936
C -0.6959 2.1426 1.1120
C -0.7345 1.2051 -0.0743
O -0.2100 1.4039 -1.1402
O -1.4581 0.1136 0.2176
C -1.5771 -0.8710 -0.8432
Si -0.2459 -2.2040 -0.6632
C 1.4379 -1.4052 -0.6422
C -0.5455 -3.1034 0.9440
C -0.4195 -3.3656 -2.1140
H 0.8525 5.2348 0.9161
H -0.9484 4.8221 0.9830
H 2.5020 3.5019 0.9714
H 1.9568 2.0511 0.1185
H 1.9916 2.0724 1.8790
H -0.5658 1.5338 2.0092
H -1.6807 2.6060 1.1874
H -2.5754 -1.2924 -0.7254
H -1.5246 -0.3658 -1.8071
H 1.5469 -0.7369 0.2135
H 1.6089 -0.8172 -1.5435
H 2.2180 -2.1649 -0.5699
H -1.5066 -3.6193 0.9382
H -0.5468 -2.4039 1.7810
H 0.2313 -3.8462 1.1300
H 0.3089 -4.1751 -2.0489
H -1.4123 -3.8167 -2.1451
H -0.2559 -2.8462 -3.0588

Rotational constants (GHz): 1.689, 0.374, 0.362

C=C(C)COC(=O)CC(C)C, C9H16O2:

27
C9H16O2
C 2.8620 -2.5392 2.1786
C 1.6289 -2.3101 1.7260
C 0.7451 -3.3848 1.1721
C 1.0466 -0.9348 1.7887
O 0.7035 -0.5414 0.4449
C 0.1275 0.6700 0.3448
O -0.1269 1.3610 1.2985
C -0.1059 1.0418 -1.0955
C -1.1240 2.1592 -1.2785
C -1.1046 2.6447 -2.7219
C -2.5201 1.6960 -0.8820
H 3.4746 -1.7371 2.5665
H 3.2845 -3.5344 2.1754
H 0.4525 -3.1499 0.1492
H -0.1720 -3.4668 1.7584
H 1.2489 -4.3485 1.1797
H 0.1393 -0.9133 2.3944
H 1.7510 -0.2164 2.2029
H -0.4024 0.1461 -1.6443
H 0.8670 1.3395 -1.4960
H -0.8348 2.9817 -0.6216
H -1.8208 3.4524 -2.8698
H -0.1180 3.0109 -3.0063
H -1.3710 1.8346 -3.4038
H -3.2423 2.5031 -1.0016
H -2.8398 0.8655 -1.5155
H -2.5487 1.3704 0.1565

Rotational constants (GHz): 2.682, 0.422, 0.413